# Computed heats of reaction (gas phase, 298.15 K, ±0.5 to 1 kcal/mol)

reaction                                                                                 reaction enthalpy (kcal/mol)  ΔG (kcal/mol)  log10 K
COC1CCCCC2CCCCC21CCO = C=CC12CCCCC1CCCCC2OC + O                                          9.4                           -2.4           1.7
COC1CCCCC2CCCCC21CCO = COC1CCCCC2CCCCC21CC=O + [H][H]                                    18.7                          8.9            -6.5
COC1CCCCC2CCCCC21CCO + C = CCC12CCCCC1CCCCC2OC + CO                                      8.7                           5.4            -4.0
COC1CCCCC2CCCCC21CCO + ClCl = COC1CCCCC2CCCC(Cl)C21CCO + Cl                              -28.2                         -28.8          21.1
COC1CCCCC2CCCCC21CCO + ClCl = OCCC12CCCCC1CCCCC2OCCl + Cl                                -31.8                         -30.8          22.5
COC1CCCCC2CCCCC21CCO + C = CCO + COC1CCCCC2CCCCC21C                                      2.0                           -1.3           1.0
O=C(CCl)OO[N+](=O)[O-] + C = CC(=O)OO[N+](=O)[O-] + CCl                                  -3.6                          -5.3           3.9
O=C(CCl)OO[N+](=O)[O-] + O = O=C(CO)OO[N+](=O)[O-] + Cl                                  1.0                           1.4            -1.0
O=C(CCl)OO[N+](=O)[O-] + ClCl = O=C(OO[N+](=O)[O-])C(Cl)Cl + Cl                          -22.3                         -21.5          15.8
O=C(CCl)OO[N+](=O)[O-] + C = CCCl + O=COO[N+](=O)[O-]                                    3.2                           1.4            -1.0
CP(C)c1cccc(CCl)c1 + O[N+](=O)[O-] = CP(C)c1cccc(CCl)c1[N+](=O)[O-] + O                  -25.8                         -23.6          17.3
CP(C)c1cccc(CCl)c1 + ClCl = CP(C)c1cccc(C(Cl)Cl)c1 + Cl                                  -26.2                         -25.4          18.6
CP(C)c1cccc(CCl)c1 + ClCl = CP(CCl)c1cccc(CCl)c1 + Cl                                    -27.1                         -26.2          19.2
CP(C)c1cccc(CCl)c1 + O = CP(C)c1cccc(CO)c1 + Cl                                          5.9                           6.2            -4.6
CP(C)c1cccc(CCl)c1 + O[N+](=O)[O-] = CP(C)c1ccc([N+](=O)[O-])c(CCl)c1 + O                -26.7                         -25.0          18.4
CP(C)c1cccc(CCl)c1 + C = CCl + Cc1cccc(P(C)C)c1                                          3.1                           1.3            -0.9
CP(C)c1cccc(CCl)c1 + ClCl = CP(C)c1cc(CCl)ccc1Cl + Cl                                    -29.3                         -28.3          20.8
CP(C)c1cccc(CCl)c1 + ClCl = CP(C)c1cccc(CCl)c1Cl + Cl                                    -29.0                         -27.8          20.4
OC(O)CC#CC1COCC1Cl + C = C#CCC(O)O + CC1COCC1Cl                                          6.1                           4.0            -2.9
OC(O)CC#CC1COCC1Cl = OC(O)CC#CC1=CCOC1 + Cl                                              10.9                          -0.9           0.7
OC(O)CC#CC1COCC1Cl + [H][H] = OC(O)CC=CC1COCC1Cl                                         -39.6                         -30.6          22.4
OC(O)CC#CC1COCC1Cl = OC=CC#CC1COCC1Cl + O                                                10.1                          -1.3           0.9
OC(O)CC#CC1COCC1Cl + ClCl = OC(O)CC#CC1C(Cl)COC1Cl + Cl                                  -33.2                         -32.3          23.7
OC(O)CC#CC1COCC1Cl + O = OC(O)CC#CC1COCC1O + Cl                                          2.3                           3.2            -2.3
OC(O)CC#CC1COCC1Cl = OC(O)CC#CC1C=COC1 + Cl                                              12.0                          1.0            -0.7
OC(O)CC#CC1COCC1Cl = O=C(O)CC#CC1COCC1Cl + [H][H]                                        4.9                           -4.1           3.0
COCCSCCOC + ClCl = COCCSCCOCCl + Cl                                                      -32.9                         -32.2          23.6
COCCSCCOC + OO = COCCS(=O)CCOC + O                                                       -52.7                         -50.9          37.3
COCCSCCOC + ClCl = COCCSC(Cl)COC + Cl                                                    -29.2                         -27.9          20.4
COCCSCCOC + C = CCSCCOC + COC                                                            4.7                           3.1            -2.3
COCCSCCOC + C = CCOC + COCCSC                                                            2.1                           -0.3           0.3
N#CCC=CCCl + O = N#CCCC(O)CCl                                                            -13.6                         -2.2           1.6
N#CCC=CCCl + BrBr = N#CCC(Br)C(Br)CCl                                                    -27.9                         -16.0          11.7
N#CCC=CCCl + C = CC#N + CC=CCCl                                                          0.2                           -1.3           0.9
N#CCC=CCCl + C=CC=C = N#CCC1CC=CCC1CCl                                                   -42.5                         -27.2          19.9
N#CCC=CCCl + Cl = N#CCC(Cl)CCCl                                                          -15.8                         -4.8           3.5
N#CCC=CCCl + [H][H] = N#CCCCCCl                                                          -30.7                         -21.7          15.9
N#CCC=CCCl + O = N#CCC(O)CCCl                                                            -12.3                         -0.7           0.5
N#CCC=CCCl + Br = N#CCC(Br)CCCl                                                          -17.6                         -6.5           4.8
O=CCCCC=O + O = O=CCCCC(O)O                                                              -6.2                          5.3            -3.9
O=CCCCC=O + CO = COC(O)CCCC=O                                                            -13.3                         0.1            -0.1
O=CCCCC=O + OO = O=CCCCC(=O)O + O                                                        -88.7                         -87.8          64.4
O=CCCCC=O + C = C=O + CCCCC=O                                                            11.7                          9.8            -7.2
O=CCCCC=O + [H][H] = O=CCCCCO                                                            -15.6                         -7.5           5.5
O=CCCCC=O + CN = CN=CCCCC=O + O                                                          -4.6                          -3.6           2.6
O=CCCCC=O + C#N = N#CC(O)CCCC=O                                                          -15.0                         -3.0           2.2
O=CCCCC=O + ClCl = O=CCCC(Cl)C=O + Cl                                                    -27.5                         -27.4          20.1
COc1ccc(S(C)(=O)=O)nn1 + O[N+](=O)[O-] = COc1nnc(S(C)(=O)=O)cc1[N+](=O)[O-] + O          -19.2                         -17.9          13.1
COc1ccc(S(C)(=O)=O)nn1 + ClCl = CS(=O)(=O)c1ccc(OCCl)nn1 + Cl                            -28.0                         -27.3          20.0
COc1ccc(S(C)(=O)=O)nn1 + ClCl = COc1nnc(S(C)(=O)=O)cc1Cl + Cl                            -26.3                         -25.6          18.8
COc1ccc(S(C)(=O)=O)nn1 + O[N+](=O)[O-] = COc1cc([N+](=O)[O-])c(S(C)(=O)=O)nn1 + O        -17.4                         -15.9          11.6
COc1ccc(S(C)(=O)=O)nn1 + ClCl = COc1ccc(S(=O)(=O)CCl)nn1 + Cl                            -23.0                         -22.2          16.3
COc1ccc(S(C)(=O)=O)nn1 + ClCl = COc1cc(Cl)c(S(C)(=O)=O)nn1 + Cl                          -24.6                         -23.9          17.5
NNc1ocnc1F + O[N+](=O)[O-] = NNc1oc([N+](=O)[O-])nc1F + O                                -19.1                         -17.9          13.1
NNc1ocnc1F + ClCl = NNc1oc(Cl)nc1F + Cl                                                  -25.5                         -25.0          18.3
c1ccc(Cc2ccncc2C2CC2)cc1 + ClCl = ClC(c1ccccc1)c1ccncc1C1CC1 + Cl                        -27.7                         -27.0          19.8
c1ccc(Cc2ccncc2C2CC2)cc1 + ClCl = Clc1nccc(Cc2ccccc2)c1C1CC1 + Cl                        -29.3                         -28.3          20.7
c1ccc(Cc2ccncc2C2CC2)cc1 + ClCl = ClC1(c2cnccc2Cc2ccccc2)CC1 + Cl                        -28.8                         -27.7          20.3
c1ccc(Cc2ccncc2C2CC2)cc1 + [H][H] = CC(C)c1cnccc1Cc1ccccc1                               -36.2                         -28.2          20.7
c1ccc(Cc2ccncc2C2CC2)cc1 + ClCl = Clc1ccccc1Cc1ccncc1C1CC1 + Cl                          -29.8                         -28.9          21.2
c1ccc(Cc2ccncc2C2CC2)cc1 + O[N+](=O)[O-] = O=[N+]([O-])c1cccc(Cc2ccncc2C2CC2)c1 + O      -30.7                         -28.9          21.2
c1ccc(Cc2ccncc2C2CC2)cc1 + C = Cc1ccccc1 + Cc1ccncc1C1CC1                                3.2                           -0.5           0.4
c1ccc(Cc2ccncc2C2CC2)cc1 + [H][H] = CCCc1cnccc1Cc1ccccc1                                 -35.6                         -28.0          20.6
O=C(NCBr)c1cccc(F)c1 + ClCl = O=C(NCBr)c1ccc(Cl)c(F)c1 + Cl                              -26.3                         -25.8          18.9
O=C(NCBr)c1cccc(F)c1 + O[N+](=O)[O-] = O=C(NCBr)c1cccc(F)c1[N+](=O)[O-] + O              -19.6                         -18.0          13.2
O=C(NCBr)c1cccc(F)c1 + O[N+](=O)[O-] = O=C(NCBr)c1cc(F)ccc1[N+](=O)[O-] + O              -23.9                         -22.4          16.4
O=C(NCBr)c1cccc(F)c1 + C = Cc1cccc(F)c1 + O=CNCBr                                        8.9                           5.5            -4.0
O=C(NCBr)c1cccc(F)c1 + ClCl = O=C(NC(Cl)Br)c1cccc(F)c1 + Cl                              -25.3                         -24.6          18.0
O=C(NCBr)c1cccc(F)c1 + ClCl = O=C(NCBr)c1cccc(F)c1Cl + Cl                                -24.4                         -23.5          17.2
O=C(NCBr)c1cccc(F)c1 + Cl = O=C(NCCl)c1cccc(F)c1 + Br                                    2.2                           1.9            -1.4
O=C(NCBr)c1cccc(F)c1 + N = NCNC(=O)c1cccc(F)c1 + Br                                      1.2                           1.6            -1.1
CN(C)c1cccnc1[N+](=O)[O-] + O[N+](=O)[O-] = CN(C)c1ccc([N+](=O)[O-])nc1[N+](=O)[O-] + O  -28.2                         -26.9          19.7
CN(C)c1cccnc1[N+](=O)[O-] + ClCl = CN(C)c1cc(Cl)cnc1[N+](=O)[O-] + Cl                    -28.1                         -28.0          20.5
CN(C)c1cccnc1[N+](=O)[O-] + ClCl = CN(CCl)c1cccnc1[N+](=O)[O-] + Cl                      -33.5                         -33.1          24.2
CN(C)c1cccnc1[N+](=O)[O-] + ClCl = CN(C)c1c(Cl)ccnc1[N+](=O)[O-] + Cl                    -27.3                         -26.5          19.4
CN(C)c1cccnc1[N+](=O)[O-] + O[N+](=O)[O-] = CN(C)c1cc([N+](=O)[O-])cnc1[N+](=O)[O-] + O  -27.5                         -26.3          19.3
CN(C)c1cccnc1[N+](=O)[O-] + 3 [H][H] = CN(C)c1cccnc1N + 2 O                              -121.9                        -117.9         86.4